## Calculated enthalpies of isomers of C6H9NO3 (gas phase, 298.15 K, from a machine-learned potential, ±0.009 eV)

isomer: enthalpy above the lowest of these (eV)
CC(=O)NC(=O)/C=C/CO: 0.000
CC(=O)NC(=O)/C=C\CO: 0.035